## Reaction energies, calculated (gas phase, 298.15 K, ±0.5 to 1 kcal/mol)

reaction	ΔH (kcal/mol)	ΔG (kcal/mol)
NCC(=O)C(=O)F + methylamine, CN → CN=C(CN)C(=O)F + water, O	-4.1	-2.7
NCC(=O)C(=O)F + hydrogen cyanide, C#N → N#CC(O)(CN)C(=O)F	-13.8	-1.6
NCC(=O)C(=O)F + hydrogen, [H][H] → NCC(O)C(=O)F	-23.7	-14.1
NCC(=O)C(=O)F + water, O → NCC(O)(O)C(=O)F	-12.7	-0.3
NCC(=O)C(=O)F + methanol, CO → COC(O)(CN)C(=O)F	-15.0	-1.3
NCC(=O)C(=O)F + methane, C → ethylamine, CCN + O=CC(=O)F	11.2	9.5
NCC(=O)C(=O)F + methane, C → CC(=O)F + NCC=O	-1.9	-3.9
NCC(=O)C(=O)F + hydroxylamine, NO → NCC(=NO)C(=O)F + water, O	-13.7	-11.6
NCC(=O)C(=O)[N+](=O)[O-] + 3 hydrogen, [H][H] → NCC(=O)C(N)=O + 2 water, O	-134.5	-131.5
NCC(=O)C(=O)[N+](=O)[O-] + water, O → NCC(=O)C(=O)O + O=[NH+][O-]	-13.7	-14.4
NCC(=O)C(=O)[N+](=O)[O-] + hydrogen, [H][H] → NCC(O)C(=O)[N+](=O)[O-]	-23.4	-14.3
NCC(=O)C(=O)[N+](=O)[O-] + hydroxylamine, NO → NCC(=NO)C(=O)[N+](=O)[O-] + water, O	-13.5	-11.9
NCC(=O)C(=O)[N+](=O)[O-] + methylamine, CN → CN=C(CN)C(=O)[N+](=O)[O-] + water, O	-5.4	-4.0
NCC(=O)C(=O)[N+](=O)[O-] + chlorine, ClCl → NC(Cl)C(=O)C(=O)[N+](=O)[O-] + hydrogen chloride, Cl	-29.2	-28.7
NCC(=O)C(=O)[N+](=O)[O-] + methane, C → ethylamine, CCN + O=CC(=O)[N+](=O)[O-]	14.3	11.8
NCC(=O)C(=O)[N+](=O)[O-] + methanol, CO → COC(O)(CN)C(=O)[N+](=O)[O-]	-15.3	-1.9
NCC(=O)C(=O)c1ccc(C(F)(F)F)cc1 + nitric acid, O[N+](=O)[O-] → NCC(=O)C(=O)c1ccc(C(F)(F)F)cc1[N+](=O)[O-] + water, O	-26.2	-24.1
NCC(=O)C(=O)c1ccc(C(F)(F)F)cc1 + hydrogen cyanide, C#N → N#CC(O)(C(=O)CN)c1ccc(C(F)(F)F)cc1	-12.6	-0.9
NCC(=O)C(=O)c1ccc(C(F)(F)F)cc1 + hydrogen, [H][H] → NCC(=O)C(O)c1ccc(C(F)(F)F)cc1	-20.1	-11.0
NCC(=O)C(=O)c1ccc(C(F)(F)F)cc1 + chlorine, ClCl → NCC(=O)C(=O)c1ccc(C(F)(F)F)c(Cl)c1 + hydrogen chloride, Cl	-25.4	-24.5
NCC(=O)C(=O)c1ccc(C(F)(F)F)cc1 + methanol, CO → COC(O)(C(=O)CN)c1ccc(C(F)(F)F)cc1	-13.3	0.2
NCC(=O)C(=O)c1ccc(C(F)(F)F)cc1 + methane, C → CC(=O)c1ccc(C(F)(F)F)cc1 + NCC=O	2.3	-0.1
NCC(=O)C(=O)c1ccc(C(F)(F)F)cc1 + methylamine, CN → CN=C(C(=O)CN)c1ccc(C(F)(F)F)cc1 + water, O	-4.4	-2.8
NCC(=O)C(=O)c1ccc(C(F)(F)F)cc1 + chlorine, ClCl → NCC(=O)C(=O)c1ccc(C(F)(F)F)cc1Cl + hydrogen chloride, Cl	-25.8	-24.9
Nc1ccc(C(=O)C(=O)c2ccc(F)cc2)cc1 + hydrogen, [H][H] → Nc1ccc(C(O)C(=O)c2ccc(F)cc2)cc1	-16.5	-7.7
Nc1ccc(C(=O)C(=O)c2ccc(F)cc2)cc1 + methane, C → CC(=O)c1ccc(F)cc1 + Nc1ccc(C=O)cc1	2.0	-1.1
Nc1ccc(C(=O)C(=O)c2ccc(F)cc2)cc1 + methanol, CO → COC(O)(C(=O)c1ccc(N)cc1)c1ccc(F)cc1	-11.0	2.4
Nc1ccc(C(=O)C(=O)c2ccc(F)cc2)cc1 + methylamine, CN → CN=C(C(=O)c1ccc(N)cc1)c1ccc(F)cc1 + water, O	-3.7	-2.7
Nc1ccc(C(=O)C(=O)c2ccc(F)cc2)cc1 + chlorine, ClCl → Nc1ccc(C(=O)C(=O)c2ccc(F)cc2)cc1Cl + hydrogen chloride, Cl	-29.9	-29.0
Nc1ccc(C(=O)C(=O)c2ccc(F)cc2)cc1 + water, O → Nc1ccc(C(=O)C(O)(O)c2ccc(F)cc2)cc1	-6.3	5.2
Nc1ccc(C(=O)C(=O)c2ccc(F)cc2)cc1 + methanol, CO → COC(O)(C(=O)c1ccc(F)cc1)c1ccc(N)cc1	-9.1	4.1
Nc1ccc(C(=O)C(=O)c2ccc(F)cc2)cc1 + hydrogen cyanide, C#N → N#CC(O)(C(=O)c1ccc(N)cc1)c1ccc(F)cc1	-11.8	-0.2